Computed conformers (gas phase, atoms numbered as in the SMILES, hydrogens last, ±0.1 kcal/mol)

CC(C)N1CC[C@@H](SC/C=N\O)[C@H]1C=O

| conformer | shape | ΔE (kcal/mol) |
| --- | --- | --- |
| 1 | C1-C2-N4-C5 -175°; C6-C7-S8-C9 -176°; C7-S8-C9-C10 54°; S8-C9-C10-N11 85°; C10-N11-O12-H31 179° | 0.00 |
| 2 | C1-C2-N4-C5 -65°; C6-C7-S8-C9 -154°; C7-S8-C9-C10 -59°; S8-C9-C10-N11 109°; C10-N11-O12-H31 177° | 0.01 |
| 3 | C1-C2-N4-C5 -63°; C6-C7-S8-C9 -81°; C7-S8-C9-C10 -65°; S8-C9-C10-N11 108°; C10-N11-O12-H31 178° | 1.12 |
| 4 | C1-C2-N4-C5 65°; C6-C7-S8-C9 -77°; C7-S8-C9-C10 -65°; S8-C9-C10-N11 107°; C10-N11-O12-H31 178° | 1.56 |
| 5 | C1-C2-N4-C5 -69°; C6-C7-S8-C9 56°; C7-S8-C9-C10 -101°; S8-C9-C10-N11 126°; C10-N11-O12-H31 178° | 2.51 |

CC(C)N1CC[C@@H]2C[C@H](Br)C[C@@]2(C(F)F)[C@@H]1O

| conformer | shape | ΔE (kcal/mol) |
| --- | --- | --- |
| 1 | C1-C2-N4-C5 68°; C11-C12-C13-F14 66°; C12-C16-O17-H37 -48°; C2 on N4 equatorial; C8 on C7 equatorial; C11 on C12 equatorial; C13 on C12 axial; O17 on C16 equatorial | 0.00 |
| 2 | C1-C2-N4-C5 -82°; C11-C12-C13-F14 65°; C12-C16-O17-H37 -49°; C2 on N4 equatorial; C8 on C7 equatorial; C11 on C12 equatorial; C13 on C12 axial; O17 on C16 equatorial | 1.04 |
| 3 | C1-C2-N4-C5 -59°; C11-C12-C13-F14 -167°; C12-C16-O17-H37 -52°; C2 on N4 equatorial; C8 on C7 equatorial; C11 on C12 equatorial; C13 on C12 axial; O17 on C16 equatorial | 2.89 |

CC(C)N1CC[C@@H]2CC[C@@H](S(C)(=O)=O)C[C@@H](Br)[C@@]21O

| conformer | shape | ΔE (kcal/mol) |
| --- | --- | --- |
| 1 | C1-C2-N4-C5 -64°; C9-C10-S11-C12 68°; C16-C18-O19-H43 -49° | 0.00 |
| 2 | C1-C2-N4-C5 -49°; C9-C10-S11-C12 -59°; C16-C18-O19-H43 -49° | 1.72 |
| 3 | C1-C2-N4-C5 -49°; C9-C10-S11-C12 -62°; C16-C18-O19-H43 -53° | 2.15 |
| 4 | C1-C2-N4-C5 -49°; C9-C10-S11-C12 63°; C16-C18-O19-H43 -177° | 2.33 |
| 5 | C1-C2-N4-C5 -58°; C9-C10-S11-C12 72°; C16-C18-O19-H43 -44° | 3.09 |

CC(C)N1CC[C@@H]2CC[C@H](S(C)(=O)=O)C[C@@H](Br)[C@@]21O

| conformer | shape | ΔE (kcal/mol) |
| --- | --- | --- |
| 1 | C1-C2-N4-C5 -46°; C9-C10-S11-C12 -60°; C16-C18-O19-H43 61° | 0.00 |
| 2 | C1-C2-N4-C5 -46°; C9-C10-S11-C12 171°; C16-C18-O19-H43 63° | 0.14 |
| 3 | C1-C2-N4-C5 -46°; C9-C10-S11-C12 64°; C16-C18-O19-H43 61° | 0.14 |
| 4 | C1-C2-N4-C5 61°; C9-C10-S11-C12 -59°; C16-C18-O19-H43 57° | 1.11 |
| 5 | C1-C2-N4-C5 -44°; C9-C10-S11-C12 64°; C16-C18-O19-H43 -50° | 2.77 |

CC(C)N1CC[C@@H]2NNC[C@@H]2C1

| conformer | shape | ΔE (kcal/mol) |
| --- | --- | --- |
| 1 | C1-C2-N4-C5 -163°; C2 on N4 equatorial; N8 on C7 axial; C10 on C11 equatorial | 0.00 |
| 2 | C1-C2-N4-C5 54°; C2 on N4 equatorial; N8 on C7 axial; C10 on C11 equatorial | 0.01 |
| 3 | C1-C2-N4-C5 53°; C2 on N4 equatorial; N8 on C7 axial; C10 on C11 equatorial | 0.40 |
| 4 | C1-C2-N4-C5 -164°; C2 on N4 equatorial; N8 on C7 axial; C10 on C11 equatorial | 0.43 |
| 5 | C1-C2-N4-C5 -52°; C2 on N4 equatorial; N8 on C7 equatorial; C10 on C11 axial | 1.34 |

CC(C)N1CCC[C@@H]1/C=C(/O)CN

| conformer | shape | ΔE (kcal/mol) |
| --- | --- | --- |
| 1 | C1-C2-N4-C5 65°; C7-C8-C9-C10 116°; C9-C10-O11-H29 -163°; C9-C10-C12-N13 142°; C10-C12-N13-H32 162°; hydrogen bond O11-H···N13 2.04 Å | 0.00 |
| 2 | C1-C2-N4-C5 68°; C7-C8-C9-C10 127°; C9-C10-O11-H29 163°; C9-C10-C12-N13 -143°; C10-C12-N13-H32 79°; hydrogen bond O11-H···N13 2.02 Å | 0.11 |
| 3 | C1-C2-N4-C5 -79°; C7-C8-C9-C10 117°; C9-C10-O11-H29 163°; C9-C10-C12-N13 -142°; C10-C12-N13-H32 -163°; hydrogen bond O11-H···N13 2.04 Å | 1.46 |
| 4 | C1-C2-N4-C5 68°; C7-C8-C9-C10 125°; C9-C10-O11-H29 -3°; C9-C10-C12-N13 112°; C10-C12-N13-H32 -60° | 1.48 |
| 5 | C1-C2-N4-C5 61°; C7-C8-C9-C10 109°; C9-C10-O11-H29 164°; C9-C10-C12-N13 -144°; C10-C12-N13-H32 78°; hydrogen bond O11-H···N13 2.03 Å | 2.43 |